Enthalpies of isomers of C11H17ClF3NO3S, computed (isolated molecules, 298.15 K, ±1.3 kJ/mol)

| isomer | enthalpy above the lowest of these (kJ/mol) |
| --- | --- |
| COC(=O)[C@@]1(SC)C[C@@](Cl)(OC(F)(F)F)C[C@H]1N(C)C | 2 |
| COC(=O)[C@@]1(SC)C[C@](Cl)(OC(F)(F)F)C[C@H]1N(C)C | 2 |
| COC(=O)[C@@]1(SC)C[C@@](Cl)(OC(F)(F)F)C[C@@H]1N(C)C | 1 |
| COC(=O)[C@@]1(SC)C[C@](Cl)(OC(F)(F)F)C[C@@H]1N(C)C | 0 |